Tautomers (computed, isolated molecules, 298.15 K, ±0.4 kcal/mol)

tautomer A: tautomer B, ΔH (A to B) (kcal/mol), ΔG (A to B) (kcal/mol), B at equilibrium (%)
O=C1C=CC=CC1Br: O=C1CC=CC=C1Br, -0.8, -1.1, 86
O=C1C=CC=CC1Br: Oc1ccccc1Br, -21.7, -21.0, >99
CC1CC(CO)OC1=O: CC1=C(O)OC(CO)C1, 24.2, 23.5, <1